**Conformers, calculated (isolated molecules, atoms numbered as in the SMILES, hydrogens last, from a machine-learned potential, ±0.4 kJ/mol)**

**O=CC[C@@H](CF)OC(F)(F)F**

| conformer | shape | energy above the lowest (kJ/mol) |
| --- | --- | --- |
| 1 | O1-C2-C3-C4 2°; C2-C3-C4-C5 71°; C3-C4-C5-F6 52°; C3-C4-O7-C8 104°; C4-O7-C8-F9 62° | 0.00 |
| 2 | O1-C2-C3-C4 4°; C2-C3-C4-C5 69°; C3-C4-C5-F6 49°; C3-C4-O7-C8 131°; C4-O7-C8-F9 57° | 0.00 |
| 3 | O1-C2-C3-C4 0°; C2-C3-C4-C5 74°; C3-C4-C5-F6 -175°; C3-C4-O7-C8 104°; C4-O7-C8-F9 -177° | 3.67 |
| 4 | O1-C2-C3-C4 -15°; C2-C3-C4-C5 162°; C3-C4-C5-F6 49°; C3-C4-O7-C8 143°; C4-O7-C8-F9 175° | 5.07 |

**NC[C@@H]1CCC[C@H]1Cl**

| conformer | shape | energy above the lowest (kJ/mol) |
| --- | --- | --- |
| 1 | H9-N1-C2-C3 66°; N1-C2-C3-C4 175° | 0.00 |
| 2 | H9-N1-C2-C3 69°; N1-C2-C3-C4 -64° | 1.27 |
| 3 | H9-N1-C2-C3 168°; N1-C2-C3-C4 65° | 1.58 |
| 4 | H9-N1-C2-C3 -61°; N1-C2-C3-C4 -63° | 2.41 |
| 5 | H9-N1-C2-C3 -55°; N1-C2-C3-C4 63° | 3.17 |

**CS[C@@H]1CCCCCC[C@@H]1[C@H](c1c[nH]c(C(F)(F)F)c1)C(F)(F)F**

| conformer | shape | energy above the lowest (kJ/mol) |
| --- | --- | --- |
| 1 | C1-S2-C3-C4 -79°; C9-C10-C11-C12 -165°; C10-C11-C12-C13 114°; N14-C15-C16-F17 177°; C10-C11-C21-F22 -60° | 0.00 |
| 2 | C1-S2-C3-C4 -78°; C9-C10-C11-C12 -164°; C10-C11-C12-C13 -70°; N14-C15-C16-F17 -145°; C10-C11-C21-F22 -59° | 0.77 |
| 3 | C1-S2-C3-C4 64°; C9-C10-C11-C12 178°; C10-C11-C12-C13 117°; N14-C15-C16-F17 -160°; C10-C11-C21-F22 173° | 4.72 |
| 4 | C1-S2-C3-C4 -79°; C9-C10-C11-C12 -165°; C10-C11-C12-C13 112°; N14-C15-C16-F17 -76°; C10-C11-C21-F22 61° | 6.87 |
| 5 | C1-S2-C3-C4 63°; C9-C10-C11-C12 178°; C10-C11-C12-C13 -64°; N14-C15-C16-F17 42°; C10-C11-C21-F22 53° | 8.39 |

**CS[C@@H]1CCCCCC[C@H]1[C@H](c1c[nH]c(C(F)(F)F)c1)C(F)(F)F**

| conformer | shape | energy above the lowest (kJ/mol) |
| --- | --- | --- |
| 1 | C1-S2-C3-C4 -70°; C9-C10-C11-C12 79°; C10-C11-C12-C13 88°; N14-C15-C16-F17 159°; C10-C11-C21-F22 -166° | 0.00 |
| 2 | C1-S2-C3-C4 -71°; C9-C10-C11-C12 65°; C10-C11-C12-C13 110°; N14-C15-C16-F17 161°; C10-C11-C21-F22 78° | 1.45 |
| 3 | C1-S2-C3-C4 -73°; C9-C10-C11-C12 67°; C10-C11-C12-C13 112°; N14-C15-C16-F17 -44°; C10-C11-C21-F22 -161° | 1.46 |
| 4 | C1-S2-C3-C4 -71°; C9-C10-C11-C12 61°; C10-C11-C12-C13 -81°; N14-C15-C16-F17 -85°; C10-C11-C21-F22 -166° | 1.51 |
| 5 | C1-S2-C3-C4 81°; C9-C10-C11-C12 58°; C10-C11-C12-C13 104°; N14-C15-C16-F17 77°; C10-C11-C21-F22 -169° | 4.47 |